Geometry and vibrations (computed, isolated molecules, Å, at the energy minimum)

**O=C(N[C@@H]1CC[C@H]2CCN[C@@]23CCN[C@@H]13)c1ccnnc1, C15H21N5O**

42
O=C(N[C@@H]1CC[C@H]2CCN[C@@]23CCN[C@@H]13)c1ccnnc1
C -0.024 -1.034 2.379
H -1.296 0.467 3.383
H -0.241 1.796 -1.587
H -0.959 -0.730 -0.069
H 2.880 -1.301 -2.723
C 2.452 -2.208 -3.129
C -1.002 2.377 0.950
H -1.923 -0.093 1.842
H -0.762 2.876 4.139
O -1.082 -1.751 -2.444
H 1.558 -0.998 -0.985
H -2.451 2.648 2.525
N 0.653 -0.763 -1.362
C -0.220 1.285 1.664
C 1.597 -4.428 -4.263
H 1.490 1.054 0.342
H -1.544 0.674 -1.975
H -2.378 2.669 -0.683
H 1.898 -0.391 2.053
C -1.871 1.850 -0.172
N 0.545 2.095 2.618
C 0.646 0.470 0.716
H 0.352 -1.258 3.376
C 0.116 -1.647 -2.240
H -0.391 -3.940 -3.541
C 1.095 -2.505 -2.984
C -1.010 0.166 2.376
H 1.325 -5.351 -4.756
N 3.314 -2.977 -3.790
C -0.214 -0.027 -0.454
H -1.862 4.174 1.868
H -0.234 3.009 0.488
C 0.651 -3.660 -3.593
C -0.404 3.119 3.136
H -2.650 1.184 0.209
N 1.112 -0.684 1.488
C -0.967 1.100 -1.157
H 0.897 1.532 3.381
H 0.105 4.080 3.192
N 2.886 -4.104 -4.354
H -0.512 -1.934 2.010
C -1.573 3.157 2.125

Frequencies (harmonic, cm-1): 27, 30, 47, 73, 93, 116, 123, 148, 160, 189, 223, 248, 265, 294, 310, 362, 377, 392, 413, 443, 466, 489, 522, 524, 535, 570, 620, 667, 670, 722, 739, 743, 773, 775, 813, 837, 862, 866, 886, 891, 895, 909, 933, 936, 956, 974, 978, 1002, 1007, 1012, 1014, 1036, 1048, 1060, 1072, 1100, 1109, 1121, 1135, 1142, 1151, 1164, 1172, 1178, 1200, 1206, 1226, 1240, 1247, 1258, 1266, 1288, 1297, 1306, 1314, 1329, 1329, 1344, 1350, 1356, 1375, 1377, 1382, 1391, 1405, 1421, 1438, 1455, 1485, 1494, 1501, 1506, 1508, 1526, 1534, 1538, 1593, 1634, 1737, 2997, 3020, 3031, 3033, 3038, 3053, 3060, 3065, 3069, 3081, 3085, 3098, 3113, 3115, 3118, 3184, 3195, 3216, 3523, 3529, 3592
Zero-point energy: 948 kJ/mol
Entropy at 298.15 K (vibrations below 60 cm^-1 counted as 60): 563.3 J/(mol K)
Rotational constants (GHz): 0.864, 0.144, 0.137

**CS(=O)(=O)c1cnc2c(ccc3ccccc32)n1, C13H10N2O2S**

28
CS(=O)(=O)c1cnc2c(ccc3ccccc32)n1
H 2.776 -0.855 -0.084
H 0.054 -1.810 -4.310
C -0.433 0.279 0.328
H 1.387 -0.643 4.457
H 1.677 -1.086 -4.036
C 0.765 -0.110 -0.317
C -0.621 0.090 4.557
C 1.796 -0.628 1.801
C -0.518 0.221 1.769
C -1.683 0.609 2.453
C -0.178 0.375 -2.313
C 0.602 -0.236 2.496
C 1.881 -0.570 0.450
H 0.873 -0.920 -5.628
C 0.727 -0.993 -4.553
H -2.529 0.956 1.878
C -1.731 0.545 3.828
N -1.503 0.700 -0.376
C -1.381 0.742 -1.689
H -0.668 0.044 5.636
O -1.357 0.578 -4.605
H -2.228 1.063 -2.278
S -0.023 0.530 -4.083
O 0.898 1.590 -4.359
H -2.629 0.846 4.350
H 2.638 -0.972 2.387
C 0.528 -0.294 3.901
N 0.880 -0.051 -1.660

Frequencies (harmonic, cm-1): 27, 46, 112, 116, 128, 198, 201, 218, 237, 263, 314, 334, 393, 408, 446, 457, 473, 498, 531, 538, 554, 561, 565, 648, 652, 721, 742, 759, 770, 783, 822, 858, 878, 896, 940, 955, 977, 982, 987, 994, 1010, 1031, 1054, 1112, 1148, 1164, 1172, 1200, 1207, 1235, 1267, 1295, 1347, 1349, 1366, 1372, 1382, 1437, 1454, 1465, 1475, 1484, 1517, 1555, 1577, 1612, 1647, 1667, 3065, 3170, 3180, 3183, 3186, 3192, 3206, 3208, 3211, 3220
Zero-point energy: 547 kJ/mol
Entropy at 298.15 K (vibrations below 60 cm^-1 counted as 60): 494.4 J/(mol K)
Rotational constants (GHz): 1.212, 0.200, 0.178

**NN[C@@]1(C=O)C[C@@H]2c3[nH]ncc3[C@@H](C(=O)c3ccccc3)[C@@H]21, C16H16N4O2**

38
NN[C@@]1(C=O)C[C@@H]2c3[nH]ncc3[C@@H](C(=O)c3ccccc3)[C@@H]21
N -1.599 2.615 1.794
H 2.701 3.393 -4.219
H -1.435 2.283 -4.151
C -0.311 0.801 2.041
H -1.016 2.007 3.645
H 0.393 -2.267 3.542
C -0.442 2.225 -3.729
C 0.606 2.927 -4.312
H 1.640 -1.491 0.815
C 2.114 2.067 -2.644
C -0.535 0.956 0.696
N -0.962 1.800 2.666
N 0.216 -3.495 1.334
H 1.444 -0.101 2.938
O -2.142 -2.798 0.070
H -2.323 -1.177 1.246
H -1.041 0.905 -2.159
C -1.340 2.109 0.589
C 1.886 2.847 -3.767
H -0.085 -5.242 2.221
H -0.444 -0.615 -0.819
C -1.713 -2.029 0.900
C 0.196 -0.099 -0.099
N -0.646 -4.435 1.987
C 0.528 -0.369 2.415
H 0.256 -3.694 0.338
C -0.328 -2.166 1.500
H -1.389 -4.728 1.362
C -0.231 -1.613 2.939
O 2.504 0.406 -0.441
H 3.099 1.990 -2.204
C 1.366 0.536 -0.842
C 0.664 -1.058 1.014
H -1.740 2.601 -0.281
H -1.171 -1.429 3.456
H 0.428 3.535 -5.187
C -0.215 1.445 -2.601
C 1.065 1.361 -2.051

Frequencies (harmonic, cm-1): 25, 32, 47, 53, 85, 92, 95, 140, 156, 164, 210, 211, 258, 278, 305, 315, 344, 354, 386, 410, 432, 457, 467, 509, 526, 558, 617, 624, 653, 670, 681, 702, 708, 725, 773, 790, 817, 829, 853, 860, 865, 866, 880, 919, 953, 964, 970, 984, 1000, 1004, 1016, 1017, 1020, 1049, 1065, 1080, 1096, 1102, 1106, 1124, 1148, 1156, 1176, 1198, 1208, 1213, 1221, 1242, 1254, 1268, 1280, 1300, 1320, 1331, 1339, 1347, 1353, 1372, 1399, 1412, 1449, 1476, 1483, 1493, 1529, 1544, 1604, 1630, 1648, 1663, 1740, 1758, 2946, 3044, 3074, 3097, 3133, 3148, 3184, 3192, 3200, 3208, 3213, 3253, 3449, 3473, 3589, 3682
Zero-point energy: 800 kJ/mol
Entropy at 298.15 K (vibrations below 60 cm^-1 counted as 60): 581.4 J/(mol K)
Rotational constants (GHz): 0.486, 0.191, 0.171

**NN[C@@]1(C=O)C[C@H]2c3[nH]ncc3[C@@H](C(=O)c3ccccc3)[C@@H]21, C16H16N4O2**

38
NN[C@@]1(C=O)C[C@H]2c3[nH]ncc3[C@@H](C(=O)c3ccccc3)[C@@H]21
H -0.994 0.829 2.977
H -4.535 -0.435 -0.175
H -3.804 1.194 -0.132
N -0.227 0.460 -3.861
C 2.408 0.193 0.282
C -2.836 -1.610 1.650
H -2.152 0.737 4.155
C -1.510 0.097 0.214
C 4.719 0.825 0.567
H 5.465 1.473 1.004
H 1.633 0.295 -2.943
H 2.062 -1.495 -1.012
H -2.256 0.472 -4.014
H 3.054 1.817 1.509
N -1.488 0.337 -3.384
C 2.801 -0.843 -0.567
C -2.401 -0.335 -0.942
C -2.696 -0.181 1.176
C 3.377 1.024 0.850
H -3.551 -1.737 2.479
C -0.190 0.022 -1.643
H -2.438 -1.426 -0.965
C -0.087 -0.323 -0.149
O 0.666 1.230 1.486
C -1.511 0.101 -2.062
C 0.977 0.437 0.615
C 0.566 0.251 -2.808
N -1.865 0.383 3.255
H 6.153 -0.367 -0.499
C -3.607 0.123 -0.082
H -2.852 1.642 2.005
O -2.252 -2.549 1.164
H 4.447 -1.852 -1.498
H -1.491 1.193 0.169
C 5.106 -0.211 -0.280
C 4.148 -1.046 -0.844
N -2.903 0.675 2.312
H 0.067 -1.397 -0.012

Frequencies (harmonic, cm-1): 30, 50, 58, 77, 87, 115, 118, 141, 166, 170, 186, 212, 235, 293, 303, 308, 353, 381, 410, 412, 436, 452, 474, 499, 531, 537, 578, 598, 624, 645, 676, 679, 696, 703, 747, 773, 822, 844, 853, 866, 878, 882, 896, 920, 958, 968, 989, 1001, 1008, 1016, 1017, 1040, 1048, 1053, 1077, 1094, 1098, 1103, 1112, 1134, 1154, 1176, 1183, 1192, 1200, 1216, 1233, 1242, 1260, 1275, 1316, 1318, 1332, 1340, 1348, 1358, 1373, 1398, 1412, 1426, 1450, 1481, 1484, 1498, 1530, 1536, 1564, 1629, 1649, 1670, 1724, 1774, 2969, 2997, 3045, 3054, 3068, 3139, 3185, 3193, 3201, 3209, 3213, 3253, 3442, 3453, 3591, 3684
Zero-point energy: 801 kJ/mol
Entropy at 298.15 K (vibrations below 60 cm^-1 counted as 60): 576.0 J/(mol K)
Rotational constants (GHz): 0.423, 0.219, 0.167

**NCC1=C[C@@H]1[N+](=O)[O-], C4H6N2O2**

14
NCC1=C[C@@H]1[N+](=O)[O-]
N 1.668 -0.389 1.189
C 1.105 0.902 0.824
C -0.750 0.075 -1.105
N -1.030 -1.383 -0.908
H -0.536 0.239 -2.152
H -2.344 1.501 0.036
O -0.959 -2.088 -1.903
H 1.980 -0.883 0.363
C -1.407 1.032 -0.190
H 0.912 1.479 1.727
O -1.294 -1.774 0.218
C -0.152 0.806 0.038
H 1.846 1.451 0.242
H 0.959 -0.968 1.620

Frequencies (harmonic, cm-1): 50, 69, 96, 244, 271, 291, 349, 474, 556, 674, 721, 764, 814, 891, 899, 915, 986, 1030, 1100, 1118, 1149, 1219, 1301, 1364, 1394, 1403, 1488, 1609, 1674, 1831, 3062, 3111, 3177, 3305, 3506, 3589
Zero-point energy: 278 kJ/mol
Entropy at 298.15 K (vibrations below 60 cm^-1 counted as 60): 375.5 J/(mol K)
Rotational constants (GHz): 3.389, 1.588, 1.313

**CN(C)C(F)(F)c1csnn1, C5H7F2N3S**

18
CN(C)C(F)(F)c1csnn1
H -1.832 -2.212 -0.252
F 1.108 -1.412 0.203
H -1.198 -2.111 1.404
H 2.996 0.211 -0.275
C 0.947 0.586 -0.968
H -0.330 1.478 0.993
S 2.632 2.306 -1.510
H -0.150 0.114 2.121
N -0.963 -0.363 0.211
H -1.753 0.772 1.749
N 1.038 2.538 -2.018
C -0.774 0.547 1.332
F -0.108 -1.400 -1.590
C 0.202 -0.637 -0.513
C -1.701 -1.560 0.604
N 0.288 1.560 -1.661
C 2.279 0.830 -0.785
H -2.682 -1.248 0.956

Frequencies (harmonic, cm-1): 42, 71, 104, 165, 199, 213, 243, 283, 333, 374, 407, 419, 523, 549, 564, 588, 693, 725, 780, 822, 899, 918, 975, 1012, 1076, 1083, 1126, 1166, 1192, 1198, 1284, 1294, 1349, 1379, 1448, 1481, 1497, 1509, 1513, 1531, 1554, 3000, 3013, 3106, 3112, 3149, 3168, 3274
Zero-point energy: 337 kJ/mol
Entropy at 298.15 K (vibrations below 60 cm^-1 counted as 60): 427.0 J/(mol K)
Rotational constants (GHz): 2.069, 0.627, 0.599